Conformers (calculated, isolated molecules, atoms numbered as in the SMILES, hydrogens last, from a machine-learned potential, ±0.1 kcal/mol)

**CCN[C@H]1SCCc2nncnc21**

conformer	shape	ΔE (kcal/mol)
1	C1-C2-N3-C4 -173°; C2-N3-C4-S5 166°	0.00
2	C1-C2-N3-C4 -62°; C2-N3-C4-S5 166°	1.04
3	C1-C2-N3-C4 176°; C2-N3-C4-S5 68°	1.07
4	C1-C2-N3-C4 -175°; C2-N3-C4-S5 -68°	1.56
5	C1-C2-N3-C4 98°; C2-N3-C4-S5 166°	1.56

**CCNCC(=O)n1nc(Cl)c(/N=C\c2ccccc2Cl)n1**

conformer	shape	ΔE (kcal/mol)
1	C1-C2-N3-C4 78°; C2-N3-C4-C5 73°; N3-C4-C5-O6 12°; C4-C5-N7-N8 -178°; C9-C11-N12-C13 62°	0.00
2	C1-C2-N3-C4 78°; C2-N3-C4-C5 73°; N3-C4-C5-O6 12°; C4-C5-N7-N8 0°; C9-C11-N12-C13 -64°	0.03
3	C1-C2-N3-C4 77°; C2-N3-C4-C5 72°; N3-C4-C5-O6 14°; C4-C5-N7-N8 -176°; C9-C11-N12-C13 -61°	0.04
4	C1-C2-N3-C4 73°; C2-N3-C4-C5 71°; N3-C4-C5-O6 19°; C4-C5-N7-N8 -179°; C9-C11-N12-C13 -134°	0.31
5	C1-C2-N3-C4 -176°; C2-N3-C4-C5 -166°; N3-C4-C5-O6 117°; C4-C5-N7-N8 -6°; C9-C11-N12-C13 -63°	1.11

**CCNC[C@H]1C[C@]1([C@@H](C)CCCc1nnno1)[C@H](C)OCC**

conformer	shape	ΔE (kcal/mol)
1	C1-C2-N3-C4 -176°; C2-N3-C4-C5 -60°; N3-C4-C5-C6 87°; C6-C7-C8-C9 143°; C7-C8-C10-C11 53°	0.00
2	C1-C2-N3-C4 63°; C2-N3-C4-C5 179°; N3-C4-C5-C6 82°; C6-C7-C8-C9 139°; C7-C8-C10-C11 59°	1.49
3	C1-C2-N3-C4 -179°; C2-N3-C4-C5 80°; N3-C4-C5-C6 5°; C6-C7-C8-C9 151°; C7-C8-C10-C11 65°	1.55
4	C1-C2-N3-C4 178°; C2-N3-C4-C5 -64°; N3-C4-C5-C6 -162°; C6-C7-C8-C9 154°; C7-C8-C10-C11 167°	1.90
5	C1-C2-N3-C4 64°; C2-N3-C4-C5 -178°; N3-C4-C5-C6 84°; C6-C7-C8-C9 -2°; C7-C8-C10-C11 154°	3.44